Computed conformers (isolated molecules, atoms numbered as in the SMILES, hydrogens last, ±0.4 kJ/mol):

C=CC[C@H](Cl)CCc1ccco1

conformer: shape | relative energy (kJ/mol)
- 1: C1-C2-C3-C4 -120°; C2-C3-C4-Cl5 -171°; C3-C4-C6-C7 -177°; C4-C6-C7-C8 58°; C6-C7-C8-C9 -112° | 0.00
- 2: C1-C2-C3-C4 -117°; C2-C3-C4-Cl5 -63°; C3-C4-C6-C7 -176°; C4-C6-C7-C8 59°; C6-C7-C8-C9 -113° | 0.17
- 3: C1-C2-C3-C4 119°; C2-C3-C4-Cl5 66°; C3-C4-C6-C7 -174°; C4-C6-C7-C8 59°; C6-C7-C8-C9 -115° | 0.38
- 4: C1-C2-C3-C4 9°; C2-C3-C4-Cl5 -166°; C3-C4-C6-C7 -173°; C4-C6-C7-C8 58°; C6-C7-C8-C9 -113° | 2.85
- 5: C1-C2-C3-C4 -119°; C2-C3-C4-Cl5 -64°; C3-C4-C6-C7 -176°; C4-C6-C7-C8 176°; C6-C7-C8-C9 116° | 3.85

C=C[C@H](SC)S/C=C/[SiH3]

- 1: C1-C2-C3-S4 9°; C2-C3-S4-C5 174°; C2-C3-S6-C7 63°; C3-S6-C7-C8 -173° | 0.00
- 2: C1-C2-C3-S4 113°; C2-C3-S4-C5 -64°; C2-C3-S6-C7 -177°; C3-S6-C7-C8 -177° | 0.20
- 3: C1-C2-C3-S4 -113°; C2-C3-S4-C5 70°; C2-C3-S6-C7 -172°; C3-S6-C7-C8 177° | 1.43
- 4: C1-C2-C3-S4 -123°; C2-C3-S4-C5 170°; C2-C3-S6-C7 -71°; C3-S6-C7-C8 179° | 1.92

CN(C)[C@H]1CC[C@H]([N+](=O)[O-])O[C@H]1/N=N/c1nccc2nocc12

- 1: C1-N2-C4-C5 70°; C6-C7-N8-O9 -122°; O11-C12-N13-N14 -141°; N13-N14-C15-N16 -156°; N2 on C4 axial; N8 on C7 axial; N13 on C12 equatorial | 0.00
- 2: C1-N2-C4-C5 68°; C6-C7-N8-O9 -121°; O11-C12-N13-N14 -138°; N13-N14-C15-N16 -150°; N2 on C4 axial; N8 on C7 axial; N13 on C12 equatorial | 0.48
- 3: C1-N2-C4-C5 -75°; C6-C7-N8-O9 -100°; O11-C12-N13-N14 -156°; N13-N14-C15-N16 173° | 2.04
- 4: C1-N2-C4-C5 52°; C6-C7-N8-O9 -97°; O11-C12-N13-N14 -125°; N13-N14-C15-N16 -43°; N2 on C4 equatorial; N8 on C7 equatorial; N13 on C12 axial | 5.13
- 5: C1-N2-C4-C5 58°; C6-C7-N8-O9 -109°; O11-C12-N13-N14 -129°; N13-N14-C15-N16 -47° | 5.53

CN(C)[C@H]1CC[C@H]([N+](=O)[O-])O[C@@H]1/N=N/c1nccc2nocc12

- 1: C1-N2-C4-C5 46°; C6-C7-N8-O9 -154°; O11-C12-N13-N14 166°; N13-N14-C15-N16 -164° | 0.00
- 2: C1-N2-C4-C5 46°; C6-C7-N8-O9 49°; O11-C12-N13-N14 128°; N13-N14-C15-N16 -44° | 13.64
- 3: C1-N2-C4-C5 -69°; C6-C7-N8-O9 140°; O11-C12-N13-N14 -7°; N13-N14-C15-N16 -41° | 16.31
- 4: C1-N2-C4-C5 -77°; C6-C7-N8-O9 -92°; O11-C12-N13-N14 -20°; N13-N14-C15-N16 173°; N2 on C4 equatorial; N8 on C7 equatorial; N13 on C12 equatorial | 17.45
- 5: C1-N2-C4-C5 161°; C6-C7-N8-O9 44°; O11-C12-N13-N14 137°; N13-N14-C15-N16 29° | 17.90

CCc1ccnc(C(=O)OC)n1

- 1: C1-C2-C3-C4 112°; N6-C7-C8-O9 165°; C7-C8-O10-C11 180° | 0.00
- 2: C1-C2-C3-C4 -109°; N6-C7-C8-O9 175°; C7-C8-O10-C11 180° | 0.07
- 3: C1-C2-C3-C4 109°; N6-C7-C8-O9 13°; C7-C8-O10-C11 -179° | 0.52
- 4: C1-C2-C3-C4 -110°; N6-C7-C8-O9 4°; C7-C8-O10-C11 179° | 0.70
- 5: C1-C2-C3-C4 0°; N6-C7-C8-O9 0°; C7-C8-O10-C11 -180° | 2.92

N#CC/C(O)=C\c1ccncc1

- 1: C2-C3-C4-O5 -79°; C3-C4-O5-H15 175°; C4-C6-C7-C8 -42° | 0.00
- 2: C2-C3-C4-O5 -62°; C3-C4-O5-H15 27°; C4-C6-C7-C8 -48° | 7.43